# Vibrations, calculated (gas phase, harmonic)

## C#Cc1cc(OC)c(OC)cc1F, C10H9FO2

Frequencies (harmonic, cm-1): 66, 81, 116, 129, 160, 193, 220, 242, 267, 291, 348, 368, 372, 418, 459, 489, 496, 516, 610, 638, 666, 693, 695, 726, 748, 844, 862, 875, 1044, 1087, 1151, 1182, 1183, 1204, 1223, 1232, 1258, 1282, 1296, 1405, 1436, 1481, 1489, 1507, 1508, 1517, 1517, 1563, 1640, 1665, 2170, 3020, 3025, 3088, 3094, 3161, 3165, 3231, 3237, 3465
Zero-point energy: 437.3 kJ/mol
Entropy at 298.15 K (vibrations below 60 cm^-1 counted as 60): 456.9 J/(mol K)
Rotational constants (GHz): 1.088, 0.629, 0.401

## CC(C)(C)[N@@]1C[C@H]1c1ccc([N+](=O)[O-])cc1, C12H16N2O2

Frequencies (harmonic, cm-1): 40, 42, 50, 77, 128, 145, 206, 236, 247, 266, 277, 295, 302, 334, 366, 391, 404, 421, 450, 480, 501, 533, 585, 638, 639, 655, 712, 755, 785, 830, 854, 867, 883, 917, 931, 944, 959, 975, 988, 1000, 1028, 1036, 1049, 1054, 1099, 1120, 1130, 1135, 1162, 1198, 1213, 1245, 1265, 1280, 1316, 1339, 1349, 1385, 1399, 1400, 1402, 1425, 1444, 1481, 1488, 1492, 1502, 1508, 1520, 1523, 1538, 1583, 1649, 1652, 3033, 3038, 3043, 3105, 3110, 3114, 3116, 3125, 3126, 3129, 3140, 3187, 3198, 3204, 3235, 3235
Zero-point energy: 697.7 kJ/mol
Entropy at 298.15 K (vibrations below 60 cm^-1 counted as 60): 511.5 J/(mol K)
Rotational constants (GHz): 1.226, 0.267, 0.257